A relaxed molecule, calculated positions (Å). Atoms in no particular order

atom x y z
H1 -1.555 -1.348 2.004
H2 -1.788 0.558 -1.642
O3 3.536 0.963 -0.144
C4 -0.889 -0.040 -1.795
H5 -0.434 0.239 -2.742
C6 -1.250 -1.295 0.962
C7 0.076 0.152 -0.660
H8 -0.742 0.780 2.629
H9 -1.202 -1.083 -1.859
H10 2.171 0.193 1.118
H11 0.199 1.830 1.430
H12 1.689 0.659 -1.918
C13 1.359 0.479 -0.901
C14 -0.323 0.908 1.640
C15 -0.472 -0.035 0.703
H16 -0.652 -2.175 0.727
H17 -2.147 -1.339 0.342
C18 2.420 0.555 0.109

Bonds of each atom but hydrogen, with their lengths:
O3: C18 1.215
C4: H2 1.091, H5 1.087, C7 1.502, H9 1.091
C6: H1 1.087, C15 1.503, H16 1.090, H17 1.091
C7: C4 1.502, C13 1.346, C15 1.481
C13: C7 1.346, H12 1.084, C18 1.467
C14: H8 1.082, H11 1.080, C15 1.338
C15: C6 1.503, C7 1.481, C14 1.338
C18: O3 1.215, H10 1.101, C13 1.467

Double bonds: O3=C18, C7=C13, C14=C15

SMILES: C=C(C)/C(C)=C\C=O

Atoms in the order of the SMILES: C14, C15, C6, C7, C4, C13, C18, O3